Bond lengths and angles, calculated (gas phase, atoms numbered as in the SMILES, hydrogens last):

**CC(=O)O[C@H]1C[C@H]1/C=C\OC(F)(F)F**

{"bond": "C1-C2", "length_angstrom": 1.498}
{"bond": "C2=O3", "length_angstrom": 1.200}
{"bond": "C2-O4", "length_angstrom": 1.357}
{"bond": "O4-C5", "length_angstrom": 1.410}
{"bond": "C5-C6", "length_angstrom": 1.481}
{"bond": "C6-C7", "length_angstrom": 1.521}
{"bond": "C7-C8", "length_angstrom": 1.469}
{"bond": "C8=C9", "length_angstrom": 1.327}
{"bond": "C9-O10", "length_angstrom": 1.390}
{"bond": "O10-C11", "length_angstrom": 1.345}
{"bond": "C11-F12", "length_angstrom": 1.333}
{"bond": "C11-F13", "length_angstrom": 1.336}
{"bond": "C11-F14", "length_angstrom": 1.318}
{"bond": "C7-C5", "length_angstrom": 1.504}
{"bond": "C1-H15", "length_angstrom": 1.088}
{"bond": "C1-H16", "length_angstrom": 1.088}
{"bond": "C1-H17", "length_angstrom": 1.084}
{"bond": "C5-H18", "length_angstrom": 1.079}
{"bond": "C6-H19", "length_angstrom": 1.080}
{"bond": "C6-H20", "length_angstrom": 1.079}
{"bond": "C7-H21", "length_angstrom": 1.079}
{"bond": "C8-H22", "length_angstrom": 1.081}
{"bond": "C9-H23", "length_angstrom": 1.078}

{"angle": "C1-C2-O3", "value_degrees": 126.1}
{"angle": "C1-C2-O4", "value_degrees": 110.6}
{"angle": "O3-C2-O4", "value_degrees": 123.3}
{"angle": "C2-O4-C5", "value_degrees": 114.4}
{"angle": "O4-C5-C6", "value_degrees": 115.0}
{"angle": "O4-C5-C7", "value_degrees": 117.8}
{"angle": "C6-C5-C7", "value_degrees": 61.3}
{"angle": "C5-C6-C7", "value_degrees": 60.1}
{"angle": "C6-C7-C8", "value_degrees": 118.8}
{"angle": "C6-C7-C5", "value_degrees": 58.6}
{"angle": "C8-C7-C5", "value_degrees": 119.1}
{"angle": "C7-C8-C9", "value_degrees": 124.7}
{"angle": "C8-C9-O10", "value_degrees": 119.8}
{"angle": "C9-O10-C11", "value_degrees": 115.6}

**CC(=O)O[C@H]1C[C@@H]1/C=C\OC(F)(F)F**

{"bond": "C1-C2", "length_angstrom": 1.498}
{"bond": "C2=O3", "length_angstrom": 1.201}
{"bond": "C2-O4", "length_angstrom": 1.356}
{"bond": "O4-C5", "length_angstrom": 1.409}
{"bond": "C5-C6", "length_angstrom": 1.481}
{"bond": "C6-C7", "length_angstrom": 1.522}
{"bond": "C7-C8", "length_angstrom": 1.468}
{"bond": "C8=C9", "length_angstrom": 1.327}
{"bond": "C9-O10", "length_angstrom": 1.391}
{"bond": "O10-C11", "length_angstrom": 1.344}
{"bond": "C11-F12", "length_angstrom": 1.334}
{"bond": "C11-F13", "length_angstrom": 1.318}
{"bond": "C11-F14", "length_angstrom": 1.335}
{"bond": "C7-C5", "length_angstrom": 1.500}
{"bond": "C1-H15", "length_angstrom": 1.088}
{"bond": "C1-H16", "length_angstrom": 1.084}
{"bond": "C1-H17", "length_angstrom": 1.087}
{"bond": "C5-H18", "length_angstrom": 1.080}
{"bond": "C6-H19", "length_angstrom": 1.080}
{"bond": "C6-H20", "length_angstrom": 1.079}
{"bond": "C7-H21", "length_angstrom": 1.080}
{"bond": "C8-H22", "length_angstrom": 1.082}
{"bond": "C9-H23", "length_angstrom": 1.078}

{"angle": "C1-C2-O3", "value_degrees": 126.1}
{"angle": "C1-C2-O4", "value_degrees": 110.7}
{"angle": "O3-C2-O4", "value_degrees": 123.2}
{"angle": "C2-O4-C5", "value_degrees": 114.4}
{"angle": "O4-C5-C6", "value_degrees": 115.2}
{"angle": "O4-C5-C7", "value_degrees": 117.5}
{"angle": "C6-C5-C7", "value_degrees": 61.4}
{"angle": "C5-C6-C7", "value_degrees": 59.9}
{"angle": "C6-C7-C8", "value_degrees": 119.8}
{"angle": "C6-C7-C5", "value_degrees": 58.7}
{"angle": "C8-C7-C5", "value_degrees": 119.0}
{"angle": "C7-C8-C9", "value_degrees": 125.0}
{"angle": "C8-C9-O10", "value_degrees": 119.7}
{"angle": "C9-O10-C11", "value_degrees": 115.6}

**C1Cc2nonc21**

{"bond": "C1-C2", "length_angstrom": 1.589}
{"bond": "C2-C3", "length_angstrom": 1.522}
{"bond": "C3:N4", "length_angstrom": 1.295}
{"bond": "N4:O5", "length_angstrom": 1.404}
{"bond": "O5:N6", "length_angstrom": 1.404}
{"bond": "N6:C7", "length_angstrom": 1.295}
{"bond": "C7-C1", "length_angstrom": 1.522}
{"bond": "C7:C3", "length_angstrom": 1.396}
{"bond": "C1-H8", "length_angstrom": 1.086}
{"bond": "C1-H9", "length_angstrom": 1.086}
{"bond": "C2-H10", "length_angstrom": 1.086}
{"bond": "C2-H11", "length_angstrom": 1.086}

{"angle": "C2-C1-C7", "value_degrees": 86.4}
{"angle": "C1-C2-C3", "value_degrees": 86.4}
{"angle": "C2-C3-N4", "value_degrees": 155.1}
{"angle": "C2-C3-C7", "value_degrees": 93.6}
{"angle": "N4-C3-C7", "value_degrees": 111.3}
{"angle": "C3-N4-O5", "value_degrees": 102.4}
{"angle": "N4-O5-N6", "value_degrees": 112.6}
{"angle": "O5-N6-C7", "value_degrees": 102.4}
{"angle": "N6-C7-C1", "value_degrees": 155.1}
{"angle": "N6-C7-C3", "value_degrees": 111.3}
{"angle": "C1-C7-C3", "value_degrees": 93.6}

**CSc1cc(CCC(C)C)cc([C@H](C)C#N)c1**

{"bond": "C1-S2", "length_angstrom": 1.795}
{"bond": "S2-C3", "length_angstrom": 1.758}
{"bond": "C3:C4", "length_angstrom": 1.394}
{"bond": "C4:C5", "length_angstrom": 1.394}
{"bond": "C5-C6", "length_angstrom": 1.506}
{"bond": "C6-C7", "length_angstrom": 1.533}
{"bond": "C7-C8", "length_angstrom": 1.527}
{"bond": "C8-C9", "length_angstrom": 1.524}
{"bond": "C8-C10", "length_angstrom": 1.524}
{"bond": "C5:C11", "length_angstrom": 1.393}
{"bond": "C11:C12", "length_angstrom": 1.392}
{"bond": "C12-C13", "length_angstrom": 1.516}
{"bond": "C13-C14", "length_angstrom": 1.535}
{"bond": "C13-C15", "length_angstrom": 1.467}
{"bond": "C15#N16", "length_angstrom": 1.156}
{"bond": "C12:C17", "length_angstrom": 1.389}
{"bond": "C17:C3", "length_angstrom": 1.396}
{"bond": "C1-H18", "length_angstrom": 1.088}
{"bond": "C1-H19", "length_angstrom": 1.087}
{"bond": "C1-H20", "length_angstrom": 1.088}
{"bond": "C4-H21", "length_angstrom": 1.080}
{"bond": "C6-H22", "length_angstrom": 1.092}
{"bond": "C6-H23", "length_angstrom": 1.091}
{"bond": "C7-H24", "length_angstrom": 1.093}
{"bond": "C7-H25", "length_angstrom": 1.094}
{"bond": "C8-H26", "length_angstrom": 1.094}
{"bond": "C9-H27", "length_angstrom": 1.090}
{"bond": "C9-H28", "length_angstrom": 1.092}
{"bond": "C9-H29", "length_angstrom": 1.090}
{"bond": "C10-H30", "length_angstrom": 1.092}
{"bond": "C10-H31", "length_angstrom": 1.090}
{"bond": "C10-H32", "length_angstrom": 1.090}
{"bond": "C11-H33", "length_angstrom": 1.083}
{"bond": "C13-H34", "length_angstrom": 1.092}
{"bond": "C14-H35", "length_angstrom": 1.088}
{"bond": "C14-H36", "length_angstrom": 1.088}
{"bond": "C14-H37", "length_angstrom": 1.088}
{"bond": "C17-H38", "length_angstrom": 1.084}

{"angle": "C1-S2-C3", "value_degrees": 102.7}
{"angle": "S2-C3-C4", "value_degrees": 124.2}
{"angle": "S2-C3-C17", "value_degrees": 116.5}
{"angle": "C4-C3-C17", "value_degrees": 119.3}
{"angle": "C3-C4-C5", "value_degrees": 120.8}
{"angle": "C4-C5-C6", "value_degrees": 120.6}
{"angle": "C4-C5-C11", "value_degrees": 119.2}
{"angle": "C6-C5-C11", "value_degrees": 120.1}
{"angle": "C5-C6-C7", "value_degrees": 112.5}
{"angle": "C6-C7-C8", "value_degrees": 115.0}
{"angle": "C7-C8-C9", "value_degrees": 112.1}
{"angle": "C7-C8-C10", "value_degrees": 109.8}
{"angle": "C9-C8-C10", "value_degrees": 110.3}
{"angle": "C5-C11-C12", "value_degrees": 120.5}

**CC(C)(C)[C@H](Br)CC1CCC1**

{"bond": "C1-C2", "length_angstrom": 1.526}
{"bond": "C2-C3", "length_angstrom": 1.535}
{"bond": "C2-C4", "length_angstrom": 1.528}
{"bond": "C2-C5", "length_angstrom": 1.539}
{"bond": "C5-Br6", "length_angstrom": 1.976}
{"bond": "C5-C7", "length_angstrom": 1.520}
{"bond": "C7-C8", "length_angstrom": 1.513}
{"bond": "C8-C9", "length_angstrom": 1.545}
{"bond": "C9-C10", "length_angstrom": 1.544}
{"bond": "C10-C11", "length_angstrom": 1.545}
{"bond": "C11-C8", "length_angstrom": 1.547}
{"bond": "C1-H12", "length_angstrom": 1.091}
{"bond": "C1-H13", "length_angstrom": 1.090}
{"bond": "C1-H14", "length_angstrom": 1.089}
{"bond": "C3-H15", "length_angstrom": 1.090}
{"bond": "C3-H16", "length_angstrom": 1.092}
{"bond": "C3-H17", "length_angstrom": 1.088}
{"bond": "C4-H18", "length_angstrom": 1.090}
{"bond": "C4-H19", "length_angstrom": 1.092}
{"bond": "C4-H20", "length_angstrom": 1.088}
{"bond": "C5-H21", "length_angstrom": 1.091}
{"bond": "C7-H22", "length_angstrom": 1.092}
{"bond": "C7-H23", "length_angstrom": 1.093}
{"bond": "C8-H24", "length_angstrom": 1.090}
{"bond": "C9-H25", "length_angstrom": 1.091}
{"bond": "C9-H26", "length_angstrom": 1.088}
{"bond": "C10-H27", "length_angstrom": 1.087}
{"bond": "C10-H28", "length_angstrom": 1.089}
{"bond": "C11-H29", "length_angstrom": 1.092}
{"bond": "C11-H30", "length_angstrom": 1.088}

{"angle": "C1-C2-C3", "value_degrees": 109.4}
{"angle": "C1-C2-C4", "value_degrees": 109.6}
{"angle": "C1-C2-C5", "value_degrees": 112.2}
{"angle": "C3-C2-C4", "value_degrees": 107.7}
{"angle": "C3-C2-C5", "value_degrees": 107.7}
{"angle": "C4-C2-C5", "value_degrees": 110.1}
{"angle": "C2-C5-Br6", "value_degrees": 111.2}
{"angle": "C2-C5-C7", "value_degrees": 116.3}
{"angle": "Br6-C5-C7", "value_degrees": 107.8}
{"angle": "C5-C7-C8", "value_degrees": 113.5}
{"angle": "C7-C8-C9", "value_degrees": 118.4}
{"angle": "C7-C8-C11", "value_degrees": 118.3}
{"angle": "C9-C8-C11", "value_degrees": 88.1}
{"angle": "C8-C9-C10", "value_degrees": 88.3}

**CN(C)[C@H]1C=CC1**

{"bond": "C1-N2", "length_angstrom": 1.452}
{"bond": "N2-C3", "length_angstrom": 1.452}
{"bond": "N2-C4", "length_angstrom": 1.448}
{"bond": "C4-C5", "length_angstrom": 1.515}
{"bond": "C5=C6", "length_angstrom": 1.339}
{"bond": "C6-C7", "length_angstrom": 1.513}
{"bond": "C7-C4", "length_angstrom": 1.561}
{"bond": "C1-H8", "length_angstrom": 1.088}
{"bond": "C1-H9", "length_angstrom": 1.102}
{"bond": "C1-H10", "length_angstrom": 1.089}
{"bond": "C3-H11", "length_angstrom": 1.088}
{"bond": "C3-H12", "length_angstrom": 1.102}
{"bond": "C3-H13", "length_angstrom": 1.089}
{"bond": "C4-H14", "length_angstrom": 1.104}
{"bond": "C5-H15", "length_angstrom": 1.080}
{"bond": "C6-H16", "length_angstrom": 1.080}
{"bond": "C7-H17", "length_angstrom": 1.089}
{"bond": "C7-H18", "length_angstrom": 1.090}

{"angle": "C1-N2-C3", "value_degrees": 110.0}
{"angle": "C1-N2-C4", "value_degrees": 109.7}
{"angle": "C3-N2-C4", "value_degrees": 110.4}
{"angle": "N2-C4-C5", "value_degrees": 117.1}
{"angle": "N2-C4-C7", "value_degrees": 115.2}
{"angle": "C5-C4-C7", "value_degrees": 86.0}
{"angle": "C4-C5-C6", "value_degrees": 93.8}
{"angle": "C5-C6-C7", "value_degrees": 94.6}
{"angle": "C6-C7-C4", "value_degrees": 85.5}